**Electron affinities of radicals, computed (gas phase, 298.15 K, ±2 kJ/mol)**

| radical | anion | electron affinity (kJ/mol) |
| --- | --- | --- |
| CC(C[NH])CCN(C)C | CC(C[NH-])CCN(C)C | 77 |
| CC(C[NH])CCF | CC(C[NH-])CCF | 98 |
| CC(C[NH])CCCc1ccccc1 | CC(C[NH-])CCCc1ccccc1 | 103 |
| CC(C[NH])CC[N+](=O)[O-] | CC(C[NH-])CC[N+](=O)[O-] | 124 |
| CC(CN)C[CH]C(N)=O | CC(CN)C[CH-]C(N)=O | 146 |
| CC(C[NH])CCS(C)(=O)=O | CC(C[NH-])CCS(C)(=O)=O | 147 |
| CC(C[O])CCC(C)(C)C | CC(C[O-])CCC(C)(C)C | 188 |
| CC(CN)C[CH]S(C)(=O)=O | CC(CN)C[CH-]S(C)(=O)=O | 196 |
| CC(C[O])CCC(F)(F)F | CC(C[O-])CCC(F)(F)F | 219 |
| [CH2]S(=O)(=O)CCC(C)CN | [CH2-]S(=O)(=O)CCC(C)CN | 224 |
| CC(CN)CCC([NH])=O | CC(CN)CCC([NH-])=O | 284 |